# Bond lengths and angles, calculated (gas phase, atoms numbered as in the SMILES, hydrogens last)

## C#CC[C@@H](CO)c1ccncc1

bond: length (Å)
C1#C2: 1.205
C2-C3: 1.460
C3-C4: 1.533
C4-C5: 1.533
C5-O6: 1.415
C4-C7: 1.508
C7:C8: 1.393
C8:C9: 1.389
C9:N10: 1.336
N10:C11: 1.334
C11:C12: 1.391
C12:C7: 1.393

angle: value (degrees)
C1-C2-C3: 178.2
C2-C3-C4: 112.6
C3-C4-C5: 110.0
C3-C4-C7: 113.6
C5-C4-C7: 110.0
C4-C5-O6: 112.9
C4-C7-C8: 120.4
C4-C7-C12: 122.7
C8-C7-C12: 116.8
C7-C8-C9: 119.6
C8-C9-N10: 123.8
C9-N10-C11: 116.4
N10-C11-C12: 124.0
C11-C12-C7: 119.3

## CO/C(CCl)=N/CC(C)(C)C

bond: length (Å)
C1-O2: 1.426
O2-C3: 1.349
C3-C4: 1.504
C4-Cl5: 1.787
C3=N6: 1.263
N6-C7: 1.451
C7-C8: 1.534
C8-C9: 1.526
C8-C10: 1.526
C8-C11: 1.525

angle: value (degrees)
C1-O2-C3: 115.2
O2-C3-C4: 109.7
O2-C3-N6: 121.6
C4-C3-N6: 128.7
C3-C4-Cl5: 110.3
C3-N6-C7: 120.3
N6-C7-C8: 111.3
C7-C8-C9: 109.7
C7-C8-C10: 107.7
C7-C8-C11: 110.0
C9-C8-C10: 109.7
C9-C8-C11: 110.0
C10-C8-C11: 109.7

## CO/C(CCl)=N\CC(C)(C)C

bond: length (Å)
C1-O2: 1.425
O2-C3: 1.356
C3-C4: 1.497
C4-Cl5: 1.792
C3=N6: 1.265
N6-C7: 1.456
C7-C8: 1.528
C8-C9: 1.525
C8-C10: 1.525
C8-C11: 1.525

angle: value (degrees)
C1-O2-C3: 119.2
O2-C3-C4: 119.6
O2-C3-N6: 121.6
C4-C3-N6: 118.8
C3-C4-Cl5: 110.8
C3-N6-C7: 117.4
N6-C7-C8: 111.5
C7-C8-C9: 108.0
C7-C8-C10: 109.7
C7-C8-C11: 109.8
C9-C8-C10: 109.7
C9-C8-C11: 109.7
C10-C8-C11: 109.9